Computed vibrations (isolated molecules, harmonic)

**CN[C@](C)(c1ncccn1)[C@](CO)(C(C)=O)[C@@H]1CCC[C@@H]1N, C16H26N4O2**

Vibrational wavenumbers, cm⁻¹: 36, 55, 69, 81, 90, 120, 146, 164, 165, 188, 190, 207, 218, 225, 241, 245, 252, 266, 271, 320, 339, 344, 350, 360, 369, 390, 400, 408, 421, 476, 502, 522, 548, 560, 574, 604, 616, 631, 642, 693, 694, 765, 809, 814, 830, 853, 862, 883, 900, 914, 923, 939, 954, 984, 1000, 1002, 1008, 1012, 1025, 1036, 1042, 1064, 1081, 1083, 1098, 1101, 1108, 1115, 1125, 1146, 1167, 1170, 1181, 1202, 1208, 1209, 1228, 1245, 1263, 1274, 1282, 1298, 1305, 1321, 1330, 1339, 1352, 1361, 1378, 1393, 1414, 1429, 1437, 1446, 1449, 1459, 1469, 1483, 1489, 1491, 1495, 1501, 1504, 1509, 1514, 1523, 1529, 1545, 1611, 1623, 1645, 1720, 2985, 3014, 3030, 3037, 3047, 3063, 3075, 3083, 3091, 3092, 3097, 3107, 3120, 3130, 3138, 3142, 3150, 3173, 3176, 3176, 3188, 3222, 3491, 3542, 3587, 3762
Zero-point energy: 1100.4 kJ/mol
Entropy at 298.15 K (vibrations below 60 cm^-1 counted as 60): 619.5 J/(mol K)
Rotational constants (GHz): 0.514, 0.233, 0.211

**CN[C@](C)(c1ncccn1)[C@@](CO)(C(C)=O)[C@H]1CCC[C@H]1N, C16H26N4O2**

Vibrational wavenumbers, cm⁻¹: 32, 56, 71, 74, 104, 116, 137, 142, 151, 167, 189, 205, 213, 222, 228, 248, 253, 268, 287, 305, 326, 331, 346, 359, 375, 389, 404, 409, 444, 468, 508, 528, 550, 569, 583, 622, 630, 642, 669, 710, 719, 778, 814, 821, 830, 858, 870, 896, 906, 921, 928, 945, 953, 996, 1001, 1007, 1011, 1012, 1032, 1049, 1058, 1062, 1076, 1084, 1092, 1100, 1112, 1117, 1131, 1135, 1162, 1177, 1195, 1208, 1210, 1211, 1242, 1253, 1256, 1279, 1297, 1301, 1316, 1322, 1332, 1342, 1347, 1369, 1385, 1398, 1400, 1414, 1414, 1449, 1458, 1462, 1469, 1481, 1496, 1498, 1499, 1506, 1510, 1518, 1520, 1528, 1546, 1549, 1610, 1623, 1653, 1729, 2989, 3008, 3027, 3037, 3040, 3059, 3064, 3074, 3085, 3088, 3101, 3101, 3117, 3130, 3132, 3136, 3137, 3172, 3176, 3178, 3209, 3221, 3491, 3502, 3505, 3588
Zero-point energy: 1100.3 kJ/mol
Entropy at 298.15 K (vibrations below 60 cm^-1 counted as 60): 621.8 J/(mol K)
Rotational constants (GHz): 0.393, 0.276, 0.232

**CN[C@](C)(c1ncccn1)[C@@](CO)(C(C)=O)[C@H]1CCC[C@@H]1N, C16H26N4O2**

Vibrational wavenumbers, cm⁻¹: 33, 60, 70, 85, 94, 112, 125, 142, 171, 187, 202, 208, 221, 225, 227, 245, 260, 268, 280, 290, 320, 336, 342, 357, 360, 380, 399, 408, 435, 465, 494, 508, 553, 573, 575, 581, 609, 641, 667, 704, 747, 780, 817, 824, 841, 856, 862, 875, 893, 917, 932, 940, 950, 971, 988, 1002, 1009, 1011, 1015, 1040, 1050, 1060, 1070, 1077, 1090, 1099, 1109, 1113, 1122, 1134, 1160, 1173, 1180, 1202, 1207, 1209, 1218, 1245, 1259, 1268, 1274, 1299, 1305, 1310, 1328, 1340, 1354, 1360, 1376, 1403, 1406, 1413, 1423, 1443, 1448, 1460, 1468, 1477, 1482, 1492, 1496, 1497, 1500, 1507, 1511, 1516, 1519, 1540, 1608, 1622, 1654, 1731, 2985, 3029, 3031, 3050, 3060, 3063, 3072, 3074, 3091, 3095, 3104, 3111, 3112, 3114, 3124, 3130, 3136, 3158, 3166, 3172, 3175, 3222, 3478, 3526, 3564, 3787
Zero-point energy: 1098.9 kJ/mol
Entropy at 298.15 K (vibrations below 60 cm^-1 counted as 60): 622.4 J/(mol K)
Rotational constants (GHz): 0.414, 0.252, 0.222